Computed vibrations (isolated molecules, harmonic)

**C[C@@H](CB(O)O)OC(=O)C[S@](C)=O, C6H13BO5S**

Frequencies (harmonic, cm-1): 20, 55, 71, 91, 104, 122, 157, 171, 198, 218, 241, 263, 288, 321, 336, 394, 415, 447, 451, 473, 583, 612, 631, 686, 704, 750, 772, 794, 831, 860, 898, 947, 958, 991, 1000, 1019, 1037, 1051, 1070, 1102, 1157, 1160, 1229, 1237, 1269, 1312, 1345, 1362, 1391, 1410, 1420, 1433, 1446, 1449, 1454, 1472, 1497, 1517, 1778, 3033, 3048, 3050, 3080, 3086, 3089, 3127, 3142, 3157, 3163, 3164, 3718, 3850
Zero-point energy: 539.4 kJ/mol
Entropy at 298.15 K (vibrations below 60 cm^-1 counted as 60): 510.3 J/(mol K)
Rotational constants (GHz): 1.107, 0.463, 0.381

**O=C(CB(O)O)/N=C\Br, C3H5BBrNO3**

Frequencies (harmonic, cm-1): 17, 40, 86, 112, 188, 260, 334, 393, 418, 442, 524, 602, 619, 680, 695, 740, 806, 876, 886, 898, 1034, 1095, 1110, 1161, 1275, 1323, 1378, 1448, 1467, 1708, 1760, 3038, 3132, 3196, 3731, 3851
Zero-point energy: 247.2 kJ/mol
Entropy at 298.15 K (vibrations below 60 cm^-1 counted as 60): 415.7 J/(mol K)
Rotational constants (GHz): 1.602, 0.727, 0.605

**CC(C)(C)CCc1c(C(C)(C)CN)c(CO)cc2ccccc12, C21H31NO**

Frequencies (harmonic, cm-1): 9, 21, 51, 67, 73, 84, 127, 141, 158, 169, 184, 190, 205, 231, 236, 242, 265, 277, 285, 288, 291, 303, 330, 348, 352, 361, 395, 400, 406, 416, 425, 439, 459, 463, 466, 501, 531, 546, 571, 583, 599, 632, 644, 683, 746, 760, 765, 774, 804, 813, 831, 867, 881, 899, 906, 932, 938, 948, 952, 958, 965, 968, 976, 984, 997, 998, 1006, 1034, 1050, 1051, 1056, 1075, 1076, 1085, 1098, 1140, 1152, 1165, 1182, 1193, 1200, 1222, 1232, 1236, 1253, 1282, 1286, 1290, 1298, 1316, 1330, 1343, 1355, 1370, 1379, 1386, 1400, 1401, 1401, 1410, 1414, 1421, 1428, 1434, 1455, 1472, 1487, 1488, 1491, 1493, 1496, 1513, 1514, 1516, 1519, 1525, 1529, 1531, 1540, 1556, 1569, 1605, 1632, 1650, 1668, 3020, 3021, 3025, 3031, 3033, 3041, 3042, 3053, 3061, 3074, 3094, 3095, 3099, 3099, 3101, 3102, 3103, 3107, 3117, 3147, 3159, 3174, 3180, 3185, 3200, 3203, 3211, 3227, 3496, 3586, 3828
Zero-point energy: 1266.4 kJ/mol
Entropy at 298.15 K (vibrations below 60 cm^-1 counted as 60): 657.5 J/(mol K)
Rotational constants (GHz): 0.304, 0.227, 0.147

**CP(C)c1cnsc1Br, C5H7BrNPS**

Frequencies (harmonic, cm-1): 41, 99, 112, 179, 193, 212, 238, 267, 273, 314, 379, 439, 514, 640, 686, 707, 727, 797, 830, 886, 901, 905, 926, 971, 1029, 1216, 1314, 1317, 1332, 1378, 1467, 1469, 1480, 1483, 1517, 3030, 3032, 3120, 3120, 3129, 3132, 3208
Zero-point energy: 293.1 kJ/mol
Entropy at 298.15 K (vibrations below 60 cm^-1 counted as 60): 429.0 J/(mol K)
Rotational constants (GHz): 1.026, 0.730, 0.458

**C[P@@](C/N=N/[C@H]1CCCCC[C@H]2OCC[C@H]12)n1cnnn1, C13H23N6OP**

Frequencies (harmonic, cm-1): 21, 38, 42, 59, 76, 85, 96, 115, 144, 164, 179, 186, 199, 202, 237, 254, 281, 294, 308, 327, 349, 353, 390, 409, 448, 461, 471, 518, 570, 602, 627, 674, 697, 713, 723, 727, 741, 800, 838, 870, 878, 883, 890, 901, 915, 922, 936, 960, 964, 966, 995, 997, 1006, 1026, 1035, 1038, 1071, 1083, 1102, 1118, 1122, 1137, 1141, 1146, 1164, 1185, 1197, 1214, 1225, 1240, 1246, 1257, 1258, 1279, 1297, 1309, 1310, 1318, 1329, 1339, 1347, 1354, 1372, 1379, 1382, 1383, 1390, 1400, 1404, 1409, 1417, 1453, 1463, 1477, 1488, 1491, 1494, 1495, 1499, 1500, 1513, 1526, 1592, 2989, 3011, 3022, 3026, 3031, 3035, 3038, 3043, 3047, 3060, 3061, 3068, 3071, 3072, 3077, 3079, 3091, 3109, 3120, 3121, 3133, 3149, 3282
Zero-point energy: 978.9 kJ/mol
Entropy at 298.15 K (vibrations below 60 cm^-1 counted as 60): 614.2 J/(mol K)
Rotational constants (GHz): 0.455, 0.209, 0.192

**O=C(C[C@@H]1CO1)OC[SiH3], C5H10O3Si**

Frequencies (harmonic, cm-1): 20, 52, 61, 91, 119, 174, 193, 276, 330, 380, 434, 514, 591, 619, 694, 792, 837, 865, 878, 900, 939, 950, 960, 970, 999, 1037, 1087, 1132, 1158, 1180, 1205, 1240, 1247, 1295, 1313, 1384, 1456, 1475, 1482, 1540, 1797, 2260, 2270, 2274, 3051, 3064, 3100, 3108, 3114, 3156, 3212
Zero-point energy: 378.5 kJ/mol
Entropy at 298.15 K (vibrations below 60 cm^-1 counted as 60): 435.4 J/(mol K)
Rotational constants (GHz): 4.898, 0.482, 0.458